**Molecules in contact, computed (isolated molecules, best geometry found, against the relaxed molecules far apart, ±0.4 kJ/mol)**

pair	energy gained on contact (kJ/mol)
C=C/C=C/CC with c1ccncc1 (pyridine)	17.4